## Computed proton affinities (isolated molecules, 298.15 K, from a machine-learned potential, ±2 kJ/mol)

### CN(C)C1CN(S)CCO1

ion formed: atom; proton affinity (kJ/mol)
- C[NH+](C)C1CN(S)CCO1: N; 947
- CN(C)C1C[NH+](S)CCO1: N; 893
- CN(C)C1CN([SH2+])CCO1: S; 793

### CN(C)C1CN([N+](=O)[O-])CCO1

- C[NH+](C)C1CN([N+](=O)[O-])CCO1: N; 925
- CN(C)C1C[NH+]([N+](=O)[O-])CCO1: N; 822